**Calculated conformers (isolated molecules, atoms numbered as in the SMILES, hydrogens last, ±0.4 kJ/mol)**

**C[C@H]([C@@H]1CCCc2cnn(C)c21)n1cnnc1B(O)O**

{"conformer": "1", "shape": "C1-C2-C3-C4 -79°; C1-C2-N13-C14 35°; N16-C17-B18-O19 -165°; C17-B18-O19-H37 -175°; C17-B18-O20-H38 -1°", "delta_e_kj_per_mol": 0.0}
{"conformer": "2", "shape": "C1-C2-C3-C4 176°; C1-C2-N13-C14 -117°; N16-C17-B18-O19 -179°; C17-B18-O19-H37 180°; C17-B18-O20-H38 0°; hydrogen bond O20-H···N16 2.23 Å", "delta_e_kj_per_mol": 2.3}
{"conformer": "3", "shape": "C1-C2-C3-C4 179°; C1-C2-N13-C14 69°; N16-C17-B18-O19 -178°; C17-B18-O19-H37 179°; C17-B18-O20-H38 0°", "delta_e_kj_per_mol": 4.2}
{"conformer": "4", "shape": "C1-C2-C3-C4 -76°; C1-C2-N13-C14 -148°; N16-C17-B18-O19 6°; C17-B18-O19-H37 -1°; C17-B18-O20-H38 178°; hydrogen bond O19-H···N16 2.15 Å", "delta_e_kj_per_mol": 15.2}
{"conformer": "5", "shape": "C1-C2-C3-C4 176°; C1-C2-N13-C14 -118°; N16-C17-B18-O19 -176°; C17-B18-O19-H37 -180°; C17-B18-O20-H38 -179°", "delta_e_kj_per_mol": 45.0}

**C[C@H]([C@H]1CCNC1)[C@H]1Cc2ccnnc2C1**

{"conformer": "1", "shape": "C1-C2-C3-C4 -63°; C1-C2-C8-C9 -178°", "delta_e_kj_per_mol": 0.0}
{"conformer": "2", "shape": "C1-C2-C3-C4 62°; C1-C2-C8-C9 -60°", "delta_e_kj_per_mol": 1.2}
{"conformer": "3", "shape": "C1-C2-C3-C4 -53°; C1-C2-C8-C9 -176°", "delta_e_kj_per_mol": 1.5}
{"conformer": "4", "shape": "C1-C2-C3-C4 61°; C1-C2-C8-C9 -62°", "delta_e_kj_per_mol": 2.4}
{"conformer": "5", "shape": "C1-C2-C3-C4 -62°; C1-C2-C8-C9 -179°", "delta_e_kj_per_mol": 2.8}

**C[C@H]([C@@H]1CCNC1)[C@@H]1Cc2ccnnc2C1**

{"conformer": "1", "shape": "C1-C2-C3-C4 66°; C1-C2-C8-C9 -57°", "delta_e_kj_per_mol": 0.0}
{"conformer": "2", "shape": "C1-C2-C3-C4 173°; C1-C2-C8-C9 61°", "delta_e_kj_per_mol": 1.3}
{"conformer": "3", "shape": "C1-C2-C3-C4 175°; C1-C2-C8-C9 61°", "delta_e_kj_per_mol": 2.6}
{"conformer": "4", "shape": "C1-C2-C3-C4 60°; C1-C2-C8-C9 -58°", "delta_e_kj_per_mol": 3.1}
{"conformer": "5", "shape": "C1-C2-C3-C4 -64°; C1-C2-C8-C9 -47°", "delta_e_kj_per_mol": 4.7}